**Geometry (calculated, isolated molecules, Å, at the energy minimum)**

25
C7H14O2SSi
Si -0.1279 0.2984 -1.7003
H -1.4742 -1.0295 -3.2958
H 0.7048 -1.7434 -0.5765
H 1.4008 -1.5721 -2.1863
O -0.1699 -0.4600 5.5499
C -0.0240 -1.0828 3.2433
H 2.0157 -0.5962 -0.8446
C 1.1161 -1.0246 -1.2864
H -1.0621 -1.3885 3.3499
H 1.4903 1.9896 -2.5177
C -0.5817 1.2534 -0.1355
H 0.2869 1.7567 0.2926
H -1.3462 2.0040 -0.3405
C 0.2087 -0.1721 2.0581
H -2.1388 -1.1474 -1.6674
H -2.4244 0.3001 -2.6361
C -1.6862 -0.4639 -2.3873
C 0.5885 1.5214 -2.9146
H 1.4025 0.1291 4.4357
S -1.2583 0.1954 1.1622
H 0.8545 1.0268 -3.8500
H 0.6017 -1.9654 3.0882
O 1.3029 0.2696 1.7917
H -0.1256 2.3121 -3.1491
C 0.4459 -0.4109 4.5165

Structure: C[Si](C)(C)CSC(=O)CC=O

20
C7H8ClFO2S
C -0.5700 0.9494 0.3717
H -1.3109 1.6333 0.7644
C 2.0202 0.4568 0.6834
C 0.2956 1.5940 -0.7138
C 2.0178 -0.3785 -0.5923
O -2.2694 -0.5052 -0.2223
H -2.1821 -2.4314 -0.9871
F 0.9151 2.4369 1.5200
H 0.0186 2.5798 -1.0531
H 1.5074 -1.3178 -0.4161
H 2.0436 -0.1738 1.5668
H 3.0326 -0.5633 -0.9301
C -1.0434 -0.4600 0.3068
Cl 3.4916 1.4762 0.7416
H -3.7961 -1.6943 -0.7843
C -2.8150 -1.8261 -0.3445
C 0.8285 1.3860 0.6633
S 1.1431 0.5658 -1.8907
O -0.4389 -1.4329 0.6834
H -2.8883 -2.2947 0.6330

Structure: COC(=O)[C@@H]1[C@@H]2SC[C@@H](Cl)[C@]12F

22
C7H12O2S
H -2.1907 -1.7980 -1.7764
C 1.9785 0.9797 -0.8529
O 0.2854 1.4003 0.8385
C 2.9852 1.2890 0.2171
C -1.0092 -0.5818 0.6922
H -2.9808 -2.4711 -0.3268
C 0.1545 -0.6528 -0.2929
H 2.7827 2.2787 0.6238
S -2.5759 -0.1094 -0.0818
H 0.0258 0.1415 2.4510
H -1.1578 -1.5137 1.2366
O 2.2763 0.8240 -2.0166
H 2.8853 0.5892 1.0463
H 3.9847 1.2467 -0.2037
C -0.5524 0.5452 1.6165
H -0.0908 -1.1088 -1.2477
H 0.9794 -1.2106 0.1587
C -2.9289 -1.6169 -0.9991
H -0.0968 1.2976 -1.1930
H -1.3832 1.1278 2.0130
C 0.5291 0.8202 -0.4361
H -3.9004 -1.4767 -1.4666

Structure: CS[C@@H]1CO[C@@H](C(C)=O)C1

22
C7H12O2S
C -0.9446 -0.2503 1.8582
H -0.5447 3.0684 -1.0017
O -0.3568 -1.3919 1.2352
C 2.0731 -1.6409 -0.1150
H -1.9301 -0.5120 2.2531
C -0.4898 -1.2838 -0.1801
H 1.8890 -2.6403 0.2782
H 2.9346 -1.6393 -0.7750
C 0.3744 2.4890 -0.9425
H -0.3031 0.0604 2.6819
O 0.9257 -0.7270 -2.0010
H 0.4351 1.7754 -1.7614
S 0.5104 1.6625 0.6501
H -0.9293 -2.2116 -0.5581
H 2.2484 -0.9906 0.7399
C -1.3923 -0.0857 -0.4365
H -1.1972 0.3643 -1.4049
H -1.8724 1.5191 0.9767
C -1.0816 0.8016 0.7643
H 1.2212 3.1686 -1.0024
C 0.8702 -1.1513 -0.8657
H -2.4404 -0.3846 -0.3933

Structure: CS[C@@H]1CO[C@H](C(C)=O)C1

24
C9H12N2O
C 0.5624 -0.8571 -0.6334
N -0.9370 -2.4066 0.4785
H 3.6060 -0.2745 -1.9870
C -0.1586 -0.7076 -1.8158
H 2.5525 -0.8251 0.1871
H -0.9137 3.2922 1.9262
C -0.4195 1.2658 1.3381
H -2.1778 2.4813 1.0050
C 1.9426 -0.7096 -0.6985
C -1.1026 -0.0739 1.1005
H -1.2327 -0.8265 -1.8318
H -1.5988 -0.4045 2.0162
H 0.0922 1.5788 0.4263
O -0.7558 -3.2269 1.3422
H -0.0139 -0.2929 -3.9163
C -0.1203 -1.1628 0.6675
H -1.9109 2.0603 2.6945
H -1.8765 0.0304 0.3366
C -1.4111 2.3374 1.7664
C 0.5269 -0.4110 -2.9863
N 1.8516 -0.2515 -3.0556
H 0.3511 1.1451 2.1031
H 0.6101 -1.3571 1.4556
C 2.5336 -0.4036 -1.9192

Structure: CCC[C@@H](N=O)c1ccncc1

31
C15H9N5O2
O -2.4673 1.3505 -0.2460
H -1.3990 1.9851 -2.4406
C 0.6020 1.4002 2.8918
H 0.1691 2.2892 -1.6378
C -0.9225 3.0060 1.9008
C -1.2767 1.2637 -0.4468
C -0.7825 -3.8898 -5.9492
H -1.5908 3.3034 1.1030
C -0.4125 -3.7401 -4.8136
C 0.0097 3.4805 3.9310
C 1.1637 -0.6761 1.7884
C -0.2426 1.7614 1.8167
O 0.6266 -4.6160 -2.8784
C 0.0258 -3.5698 -3.4773
C 0.5240 -2.9581 -1.5737
H -1.1124 -4.0159 -6.9512
H 1.3461 2.0680 4.8117
N 0.7194 -2.2200 -0.3972
H 1.6754 -1.6255 1.7454
N -0.0692 -2.5167 -2.7294
C -0.3637 0.8893 0.6992
H 1.9297 -0.1079 3.6907
H -0.2287 0.6626 -2.1905
H 0.0800 4.1911 4.7429
C -0.6462 1.5775 -1.7725
C 1.2969 0.1610 2.8558
N 0.9619 -4.1917 -1.6031
C 0.7119 2.3041 3.9684
N -0.8063 3.8416 2.9079
N 0.1448 -1.1063 -0.4455
C 0.3334 -0.3010 0.6994

Structure: C#Cc1nc(/N=N/c2ccc3ccncc3c2C(C)=O)no1